## Reaction enthalpies from bond strengths, computed (gas phase, 298.15 K, bond dissociation enthalpies in kJ/mol, machine-learned potential, ±2 kJ/mol)

CCC(N)[Si](C)(C)C + C → CC + CC(N)[Si](C)(C)C: ΔH 10.2 kJ/mol
  broken: C-C in CCC(N)[Si](C)(C)C 360.3, C-H in C 438.0
  formed: C-C in CC 376.5, C-H in CC(N)[Si](C)(C)C 411.6

CCCC(N)O + CCl → CCC(N)O + CCCl: ΔH -9.0 kJ/mol
  broken: C-C in CCCC(N)O 373.5, C-Cl in CCl 349.7
  formed: C-C in CCC(N)O 378.0, C-Cl in CCCl 354.2